Bond dissociation enthalpy by substituent (calculated, gas phase, 298.15 K, ±2 kJ/mol):

substituent: molecule, product, bond dissociation enthalpy (kJ/mol)
- formyl: CC(=O)Nc1cncc(C=O)c1, CC(=O)Nc1[c]ncc(C=O)c1 + [H], 444.2
- benzyl: CC(=O)Nc1cncc(Cc2ccccc2)c1, CC(=O)Nc1[c]ncc(Cc2ccccc2)c1 + [H], 443.1
- mercapto: CC(=O)Nc1cncc(S)c1, CC(=O)Nc1[c]ncc(S)c1 + [H], 446.0
- acetyl: CC(=O)Nc1cncc(C(C)=O)c1, CC(=O)Nc1[c]ncc(C(C)=O)c1 + [H], 443.5
- methylsulfonyl: CC(=O)Nc1cncc(S(C)(=O)=O)c1, CC(=O)Nc1[c]ncc(S(C)(=O)=O)c1 + [H], 444.3
- trifluoromethyl: CC(=O)Nc1cncc(C(F)(F)F)c1, CC(=O)Nc1[c]ncc(C(F)(F)F)c1 + [H], 444.1
- aminomethyl: CC(=O)Nc1cncc(CN)c1, CC(=O)Nc1[c]ncc(CN)c1 + [H], 443.0
- acetoxy: CC(=O)Nc1cncc(OC(C)=O)c1, CC(=O)Nc1[c]ncc(OC(C)=O)c1 + [H], 446.3
- methoxy: COc1cncc(NC(C)=O)c1, COc1cn[c]c(NC(C)=O)c1 + [H], 448.5
- acetamido: CC(=O)Nc1cncc(NC(C)=O)c1, CC(=O)Nc1[c]ncc(NC(C)=O)c1 + [H], 444.1
- H: CC(=O)Nc1cccnc1, CC(=O)Nc1[c]nccc1 + [H], 442.5
- bromo: CC(=O)Nc1cncc(Br)c1, CC(=O)Nc1[c]ncc(Br)c1 + [H], 445.9

- acetamido: CC(=O)NCCc1cccc(NC(C)=O)c1, CC(=O)NC[CH]c1cccc(NC(C)=O)c1 + [H], 374.8
- hydroxy: CC(=O)Nc1cccc(CCO)c1, CC(=O)Nc1cccc([CH]CO)c1 + [H], 379.4
- cyano: CC(=O)Nc1cccc(CCC#N)c1, CC(=O)Nc1cccc([CH]CC#N)c1 + [H], 377.3
- ethynyl: C#CCCc1cccc(NC(C)=O)c1, C#CC[CH]c1cccc(NC(C)=O)c1 + [H], 374.7
- tert-butyl: CC(=O)Nc1cccc(CCC(C)(C)C)c1, CC(=O)Nc1cccc([CH]CC(C)(C)C)c1 + [H], 365.8
- ethyl: CCCCc1cccc(NC(C)=O)c1, CCC[CH]c1cccc(NC(C)=O)c1 + [H], 370.3
- phenyl: CC(=O)Nc1cccc(CCc2ccccc2)c1, CC(=O)Nc1cccc([CH]Cc2ccccc2)c1 + [H], 375.0
- chloro: CC(=O)Nc1cccc(CCCl)c1, CC(=O)Nc1cccc([CH]CCl)c1 + [H], 370.4
- bromo: CC(=O)Nc1cccc(CCBr)c1, CC(=O)Nc1cccc([CH]CBr)c1 + [H], 364.0
- amino: CC(=O)Nc1cccc(CCN)c1, CC(=O)Nc1cccc([CH]CN)c1 + [H], 375.4
- methylsulfonyl: CC(=O)Nc1cccc(CCS(C)(=O)=O)c1, CC(=O)Nc1cccc([CH]CS(C)(=O)=O)c1 + [H], 369.7
- cyclopropyl: CC(=O)Nc1cccc(CCC2CC2)c1, CC(=O)Nc1cccc([CH]CC2CC2)c1 + [H], 373.6

- propargyl: C#CCC(O)CC#N, C#CC[CH]CC#N + [OH], 412.2
- 2-oxopropyl: CC(=O)CC(O)CC#N, CC(=O)C[CH]CC#N + [OH], 411.8
- cyanomethyl: N#CCC(O)CC#N, N#CC[CH]CC#N + [OH], 410.0
- mercapto: N#CCC(O)S, N#CC[CH]S + [OH], 381.3
- H: N#CCCO, [CH2]CC#N + [OH], 400.0
- allyl: C=CCC(O)CC#N, C=CC[CH]CC#N + [OH], 408.5
- benzyl: N#CCC(O)Cc1ccccc1, N#CC[CH]Cc1ccccc1 + [OH], 408.1
- methoxy: COC(O)CC#N, CO[CH]CC#N + [OH], 416.9